Conformers (computed, gas phase, atoms numbered as in the SMILES, hydrogens last, ±0.4 kJ/mol)

**C=CC/C=C/O[C@H](C=C)c1ccc(N)cc1**

conformer	shape	ΔE (kJ/mol)
1	C1-C2-C3-C4 -7°; C2-C3-C4-C5 114°; C4-C5-O6-C7 4°; C5-O6-C7-C8 -171°; O6-C7-C8-C9 0°	0.0
2	C1-C2-C3-C4 120°; C2-C3-C4-C5 119°; C4-C5-O6-C7 0°; C5-O6-C7-C8 -166°; O6-C7-C8-C9 0°	4.0
3	C1-C2-C3-C4 -118°; C2-C3-C4-C5 -116°; C4-C5-O6-C7 -4°; C5-O6-C7-C8 -165°; O6-C7-C8-C9 124°	4.5
4	C1-C2-C3-C4 -116°; C2-C3-C4-C5 16°; C4-C5-O6-C7 -5°; C5-O6-C7-C8 -162°; O6-C7-C8-C9 -130°	6.2
5	C1-C2-C3-C4 8°; C2-C3-C4-C5 -118°; C4-C5-O6-C7 -2°; C5-O6-C7-C8 -75°; O6-C7-C8-C9 130°	7.0

**C=CC/C=C\O[C@H](C=C)c1ccc(N)cc1**

conformer	shape	ΔE (kJ/mol)
1	C1-C2-C3-C4 -9°; C2-C3-C4-C5 108°; C4-C5-O6-C7 -156°; C5-O6-C7-C8 -170°; O6-C7-C8-C9 -130°	0.0
2	C1-C2-C3-C4 -15°; C2-C3-C4-C5 107°; C4-C5-O6-C7 -141°; C5-O6-C7-C8 -170°; O6-C7-C8-C9 -1°	1.1
3	C1-C2-C3-C4 -10°; C2-C3-C4-C5 109°; C4-C5-O6-C7 -157°; C5-O6-C7-C8 -173°; O6-C7-C8-C9 123°	1.5
4	C1-C2-C3-C4 118°; C2-C3-C4-C5 108°; C4-C5-O6-C7 176°; C5-O6-C7-C8 -173°; O6-C7-C8-C9 -2°	3.2
5	C1-C2-C3-C4 -118°; C2-C3-C4-C5 -110°; C4-C5-O6-C7 -164°; C5-O6-C7-C8 -173°; O6-C7-C8-C9 -1°	3.2